Bond lengths and angles of CP(C)[C@@H](O)[C@H](O)CCCl, computed (gas phase, atoms numbered as in the SMILES, hydrogens last)

| bond | length (Å) |
| --- | --- |
| C1-P2 | 1.838 |
| P2-C3 | 1.831 |
| P2-C4 | 1.866 |
| C4-O5 | 1.418 |
| C4-C6 | 1.526 |
| C6-O7 | 1.428 |
| C6-C8 | 1.515 |
| C8-C9 | 1.513 |
| C9-Cl10 | 1.794 |

| angle | value (degrees) |
| --- | --- |
| C1-P2-C3 | 99.9 |
| C1-P2-C4 | 99.2 |
| C3-P2-C4 | 98.3 |
| P2-C4-O5 | 109.8 |
| P2-C4-C6 | 110.4 |
| O5-C4-C6 | 110.4 |
| C4-C6-O7 | 109.0 |
| C4-C6-C8 | 112.4 |
| O7-C6-C8 | 106.7 |
| C6-C8-C9 | 113.1 |
| C8-C9-Cl10 | 111.3 |